**Calculated geometry (isolated molecules, Å, at the energy minimum)**

COC(=O)CSSCC(C)=O, C6H10O3S2

Rotational constants (GHz): 1.028, 0.768, 0.518

21
COC(=O)CSSCC(C)=O
C 0.7419 -0.7911 1.2396
H 1.3077 0.4589 -3.5078
O 1.5241 -0.0113 0.7484
H 0.0156 2.7369 -0.0189
C 0.6290 0.0816 -2.7524
S -0.4173 1.3842 2.6034
H -0.1847 -2.3729 0.2014
C -0.9243 2.2338 -0.2340
H -0.2383 -0.3868 -3.2092
H 0.5670 -2.8863 1.7114
H -1.5283 2.8975 -0.8559
C 0.6882 -2.2408 0.8424
C -0.2740 -0.3882 2.2971
H 1.5862 -2.5088 0.2938
S -1.8470 1.9722 1.2909
O 0.2334 1.2267 -1.9866
H 0.0274 -0.8462 3.2434
H -1.2534 -0.7887 2.0360
O -1.1403 -0.1105 -0.8212
C -0.6467 0.9707 -1.0169
H 1.1338 -0.6308 -2.1049

COC(=O)CSSCCC#N, C6H9NO2S2

Rotational constants (GHz): 0.947, 0.561, 0.393

20
COC(=O)CSSCCC#N
H 0.6568 2.0333 -2.8722
C 0.0465 1.3061 -2.3379
S 2.2355 0.9681 0.1384
H -1.8886 -1.9737 1.7321
C -1.0821 0.9185 -3.1833
H -1.1385 -3.0795 2.9176
S 0.8927 2.4862 0.0448
H -1.0469 1.1500 -0.4885
H 2.4671 -0.6848 1.8039
C -0.4503 1.8848 -1.0196
C 0.4592 -0.9337 1.1434
C -1.0014 -2.5477 1.9841
H -1.0537 2.7775 -1.1898
N -1.9946 0.6320 -3.8328
H -0.7780 -3.2369 1.1749
O -0.0954 -0.9857 0.0770
H 0.6554 0.4254 -2.1393
O 0.1103 -1.6671 2.2054
H 1.3716 0.5776 2.3456
C 1.6343 -0.0503 1.4963

COC(=O)CSSCCF, C5H9FO2S2

Rotational constants (GHz): 1.356, 0.532, 0.427

19
COC(=O)CSSCCF
H 1.7485 -2.1558 -2.3707
C 2.4531 -1.9337 -1.5742
S -1.3543 -0.6370 1.6201
C 0.1800 -1.5108 1.2646
H 2.8248 -0.9201 -1.6970
H -2.9039 2.8340 0.8045
H -0.0360 -2.5741 1.3787
H -2.8175 1.3074 -0.1083
O 1.8162 -2.0759 -0.2968
F -2.4358 2.9868 -1.1464
C 0.7555 -1.2780 -0.1138
C -0.9013 2.1239 0.4260
H 3.2696 -2.6457 -1.5716
S -0.7340 1.2600 2.0103
H 0.9315 -1.2520 2.0088
C -2.3532 2.2799 0.0459
O 0.3516 -0.5009 -0.9371
H -0.4454 3.0997 0.6000
H -0.3494 1.5924 -0.3432

COC(=O)CSSCCN, C5H11NO2S2

Rotational constants (GHz): 1.422, 0.595, 0.510

21
COC(=O)CSSCCN
H -2.2406 0.2017 3.4492
C -1.6788 -0.4678 2.8089
H -2.0673 -1.5286 -1.4781
H 2.9724 2.6548 -1.0633
H 2.7858 0.7056 0.3035
H 1.1856 1.3812 0.0067
O -2.2005 -0.2662 1.4900
S -1.1853 0.7025 -1.5476
H -3.1682 -0.3133 -0.7566
S 0.3991 -0.2147 -2.4246
C 2.0564 0.9240 -0.4781
C 1.6329 -0.3906 -1.0965
O -0.7463 -1.8166 0.7662
H -0.6194 -0.2263 2.8332
C -1.6128 -1.0090 0.5430
H -1.8162 -1.5015 3.1139
H 2.0311 1.9911 -2.2101
H 1.2418 -1.0806 -0.3534
H 2.4782 -0.8522 -1.6101
N 2.6940 1.7750 -1.4757
C -2.1419 -0.6682 -0.8205

COC(=O)CSSCF, C4H7FO2S2

Rotational constants (GHz): 1.703, 0.910, 0.695

16
COC(=O)CSSCF
O -1.4095 -0.2591 -0.8183
F 1.6926 0.0828 -0.9097
H -1.8728 0.2295 -2.7185
C -0.8790 -0.9232 1.3674
S 2.0765 -1.4350 1.2177
H 3.5061 -0.0720 -0.0689
H -2.1599 1.5400 -1.5378
C 2.4645 0.0154 0.2359
H -0.9082 -1.8948 0.8834
C -0.9612 0.1972 0.3547
C -1.4902 0.7409 -1.8436
O -0.6853 1.3460 0.5770
H -1.7339 -0.8342 2.0399
H 2.2859 0.9117 0.8242
S 0.5759 -0.7939 2.4299
H -0.5014 1.1486 -2.0333

COC(=O)CSSCS, C4H8O2S3

Rotational constants (GHz): 1.443, 0.568, 0.446

17
COC(=O)CSSCS
H 1.1530 1.2881 0.0987
H -1.9978 -0.0536 1.4715
C -1.8572 -0.3338 0.4322
C -0.5456 -1.0447 0.2629
H 0.9740 -3.1499 -0.0969
S -0.8754 2.5375 0.5013
H -2.6793 -0.9544 0.0822
O 0.4519 -0.8089 0.8992
H 1.8197 2.7985 2.0222
C 0.6307 -2.6253 -0.9842
C 0.8398 2.3142 -0.0590
H 1.3864 -1.9065 -1.2898
H 0.9196 2.5855 -1.1084
H 0.4158 -3.3216 -1.7856
S 1.8848 3.4570 0.8596
S -1.9125 1.1738 -0.5907
O -0.6078 -1.9560 -0.7154